**Geometry, calculated (isolated molecules, Å, at the energy minimum)**

19
C5H7F2NO3S
F 0.182 2.599 3.611
H -0.026 0.633 3.865
H 1.181 0.357 -2.683
S -0.591 -1.183 -2.523
H 1.752 -1.317 -2.376
O -0.254 -1.151 1.979
F -1.605 1.488 3.017
N 0.229 -0.358 -0.131
H -0.011 1.916 1.078
C 1.050 -0.694 -2.920
H 1.434 1.263 1.838
H -1.655 -1.255 -0.339
C -0.255 1.405 3.136
O -0.725 -2.595 -2.710
C 0.350 1.163 1.778
H 1.134 -0.862 -3.992
O -1.517 -0.278 -3.133
C -0.713 -0.908 -0.769
C 0.041 -0.222 1.275
SMILES: CS(=O)(=O)/C=N/C(=O)CC(F)F